# Conformers (computed, gas phase, atoms numbered as in the SMILES, hydrogens last, ±0.1 kcal/mol)

## CC(=O)N[C@@](CO)(C(C)=O)[C@@]12CC[C@@]1(C(F)F)CCO2

| conformer | shape | ΔE (kcal/mol) |
| --- | --- | --- |
| 1 | C1-C2-N4-C5 -177°; C2-N4-C5-C6 47°; N4-C5-C6-O7 58°; C5-C6-O7-H27 -76°; N4-C5-C8-C9 -166°; hydrogen bond N4-H···O10 1.97 Å | 0.00 |
| 2 | C1-C2-N4-C5 -165°; C2-N4-C5-C6 45°; N4-C5-C6-O7 46°; C5-C6-O7-H27 60°; N4-C5-C8-C9 167°; hydrogen bond N4-H···O10 1.97 Å | 1.91 |
| 3 | C1-C2-N4-C5 -170°; C2-N4-C5-C6 -32°; N4-C5-C6-O7 -46°; C5-C6-O7-H27 85°; N4-C5-C8-C9 15°; hydrogen bond O7-H···O3 2.03 Å | 2.15 |
| 4 | C1-C2-N4-C5 164°; C2-N4-C5-C6 76°; N4-C5-C6-O7 64°; C5-C6-O7-H27 -60°; N4-C5-C8-C9 -160° | 2.20 |
| 5 | C1-C2-N4-C5 180°; C2-N4-C5-C6 14°; N4-C5-C6-O7 59°; C5-C6-O7-H27 -85°; N4-C5-C8-C9 -152°; hydrogen bond O7-H···O3 1.95 Å | 2.60 |

## CC(=O)N[C@@](CO)(C(C)=O)[C@@]12CC[C@]1(C(F)F)CCO2

| conformer | shape | ΔE (kcal/mol) |
| --- | --- | --- |
| 1 | C1-C2-N4-C5 -174°; C2-N4-C5-C6 31°; N4-C5-C6-O7 -79°; C5-C6-O7-H27 66°; N4-C5-C8-C9 -177°; hydrogen bond N4-H···O10 1.98 Å; hydrogen bond O7-H···O3 1.72 Å | 0.00 |
| 2 | C1-C2-N4-C5 -179°; C2-N4-C5-C6 18°; N4-C5-C6-O7 54°; C5-C6-O7-H27 -83°; N4-C5-C8-C9 -151°; hydrogen bond O7-H···O3 2.00 Å | 0.16 |
| 3 | C1-C2-N4-C5 180°; C2-N4-C5-C6 -30°; N4-C5-C6-O7 81°; C5-C6-O7-H27 -73°; N4-C5-C8-C9 -19°; hydrogen bond O7-H···O3 1.78 Å | 1.05 |
| 4 | C1-C2-N4-C5 177°; C2-N4-C5-C6 -28°; N4-C5-C6-O7 82°; C5-C6-O7-H27 -73°; N4-C5-C8-C9 -30°; hydrogen bond O7-H···O3 1.80 Å | 1.31 |
| 5 | C1-C2-N4-C5 -166°; C2-N4-C5-C6 7°; N4-C5-C6-O7 60°; C5-C6-O7-H27 -87°; N4-C5-C8-C9 -158°; hydrogen bond N4-H···O10 2.04 Å; hydrogen bond O7-H···O3 2.04 Å | 1.67 |

## NN[C@@H](c1coc(C(=O)O)c1)c1cc(C(F)(F)F)ccn1

| conformer | shape | ΔE (kcal/mol) |
| --- | --- | --- |
| 1 | H22-N1-N2-C3 88°; N1-N2-C3-C4 178°; N2-C3-C4-C5 125°; O6-C7-C8-O9 180°; C7-C8-O10-H27 180° | 0.00 |
| 2 | H22-N1-N2-C3 84°; N1-N2-C3-C4 52°; N2-C3-C4-C5 -113°; O6-C7-C8-O9 1°; C7-C8-O10-H27 180° | 1.11 |
| 3 | H22-N1-N2-C3 -30°; N1-N2-C3-C4 -63°; N2-C3-C4-C5 131°; O6-C7-C8-O9 0°; C7-C8-O10-H27 180°; hydrogen bond N1-H···N21 2.18 Å | 1.88 |
| 4 | H22-N1-N2-C3 -33°; N1-N2-C3-C4 60°; N2-C3-C4-C5 -104°; O6-C7-C8-O9 0°; C7-C8-O10-H27 -180° | 2.52 |
| 5 | H22-N1-N2-C3 85°; N1-N2-C3-C4 170°; N2-C3-C4-C5 20°; O6-C7-C8-O9 -180°; C7-C8-O10-H27 0° | 2.57 |

## C[C@@]1(OC(F)(F)F)[C@@H](Cc2nnco2)CCC[C@@H]1S(C)(=O)=O

| conformer | shape | ΔE (kcal/mol) |
| --- | --- | --- |
| 1 | C1-C2-O3-C4 -35°; C2-O3-C4-F5 -49°; C2-C8-C9-C10 -59°; C8-C9-C10-N11 119°; C17-C18-S19-C20 158°; C1 on C2 axial; O3 on C2 equatorial; C9 on C8 equatorial; S19 on C18 axial | 0.00 |
| 2 | C1-C2-O3-C4 -31°; C2-O3-C4-F5 -168°; C2-C8-C9-C10 -164°; C8-C9-C10-N11 3°; C17-C18-S19-C20 159°; C1 on C2 axial; O3 on C2 equatorial; C9 on C8 equatorial; S19 on C18 axial | 0.91 |
| 3 | C1-C2-O3-C4 -30°; C2-O3-C4-F5 -167°; C2-C8-C9-C10 68°; C8-C9-C10-N11 59°; C17-C18-S19-C20 159°; C1 on C2 axial; O3 on C2 equatorial; C9 on C8 equatorial; S19 on C18 axial | 1.48 |
| 4 | C1-C2-O3-C4 -37°; C2-O3-C4-F5 -43°; C2-C8-C9-C10 -165°; C8-C9-C10-N11 -108°; C17-C18-S19-C20 45°; C1 on C2 axial; O3 on C2 equatorial; C9 on C8 equatorial; S19 on C18 axial | 2.62 |
| 5 | C1-C2-O3-C4 58°; C2-O3-C4-F5 -54°; C2-C8-C9-C10 -79°; C8-C9-C10-N11 131°; C17-C18-S19-C20 -64°; C1 on C2 equatorial; O3 on C2 axial; C9 on C8 axial; S19 on C18 equatorial | 2.89 |

## C[C@@]1(OC(F)(F)F)[C@H](Cc2nnco2)CCC[C@@H]1S(C)(=O)=O

| conformer | shape | ΔE (kcal/mol) |
| --- | --- | --- |
| 1 | C1-C2-O3-C4 15°; C2-O3-C4-F5 58°; C2-C8-C9-C10 160°; C8-C9-C10-N11 -16°; C17-C18-S19-C20 -59°; C1 on C2 equatorial; O3 on C2 axial; C9 on C8 equatorial; S19 on C18 equatorial | 0.00 |
| 2 | C1-C2-O3-C4 43°; C2-O3-C4-F5 46°; C2-C8-C9-C10 159°; C8-C9-C10-N11 101°; C17-C18-S19-C20 160°; C1 on C2 axial; O3 on C2 equatorial; C9 on C8 axial; S19 on C18 axial | 1.94 |
| 3 | C1-C2-O3-C4 64°; C2-O3-C4-F5 -35°; C2-C8-C9-C10 158°; C8-C9-C10-N11 106°; C17-C18-S19-C20 -68°; C1 on C2 equatorial; O3 on C2 axial; C9 on C8 equatorial; S19 on C18 equatorial | 2.05 |
| 4 | C1-C2-O3-C4 -48°; C2-O3-C4-F5 -163°; C2-C8-C9-C10 161°; C8-C9-C10-N11 -9°; C17-C18-S19-C20 85°; C1 on C2 axial; O3 on C2 equatorial; C9 on C8 axial; S19 on C18 axial | 3.00 |

## C=C(CF)CO/C=C/c1ccc(C)cc1

| conformer | shape | ΔE (kcal/mol) |
| --- | --- | --- |
| 1 | C1-C2-C3-F4 122°; C1-C2-C5-O6 121°; C2-C5-O6-C7 179°; C5-O6-C7-C8 0°; C7-C8-C9-C10 157° | 0.00 |
| 2 | C1-C2-C3-F4 3°; C1-C2-C5-O6 144°; C2-C5-O6-C7 -74°; C5-O6-C7-C8 3°; C7-C8-C9-C10 -154° | 0.38 |
| 3 | C1-C2-C3-F4 119°; C1-C2-C5-O6 -6°; C2-C5-O6-C7 -83°; C5-O6-C7-C8 7°; C7-C8-C9-C10 -154° | 0.43 |
| 4 | C1-C2-C3-F4 120°; C1-C2-C5-O6 138°; C2-C5-O6-C7 -72°; C5-O6-C7-C8 -2°; C7-C8-C9-C10 158° | 0.62 |
| 5 | C1-C2-C3-F4 122°; C1-C2-C5-O6 121°; C2-C5-O6-C7 -70°; C5-O6-C7-C8 176°; C7-C8-C9-C10 20° | 1.12 |